Tautomeric equilibria, computed (gas phase, 298.15 K, ±3 kJ/mol)

tautomer A,tautomer B,ΔH (A to B) (kJ/mol),ΔG (A to B) (kJ/mol),B at equilibrium (%)
C=COC(C=CNC(C)=O)CC(=O)O,C=COC(C=CN=C(C)O)C=C(O)O,138,141,<1
C=COC(C=CNC(C)=O)CC(=O)O,C=COC(C=C(O)O)CC=NC(C)=O,126,124,<1
C=COC(C=CNC(C)=O)CC(=O)O,C=COC(C=CNC(=C)O)C=C(O)O,207,208,<1
C=COC(C=CNC(C)=O)CC(=O)O,C=COC(C=C(O)O)CC=NC(=C)O,178,182,<1